## Geometry (calculated, isolated molecules, Å, at the energy minimum)

### COC/C=C(\C(=O)O)C1CC1, C8H12O3

23
C8H12O3
H -3.852 -1.306 1.193
C 2.360 -0.899 -1.403
C 2.000 0.392 -0.731
H 0.307 -1.436 0.268
H 3.378 -1.242 -1.307
H -3.334 -2.760 2.076
C 2.101 0.329 -2.233
H 0.654 3.749 -0.213
H -3.124 -1.152 2.806
C -0.085 -0.429 0.352
H -1.429 0.265 1.875
H 2.810 0.917 -0.246
H 2.937 0.823 -2.703
O -1.818 -1.684 1.289
C -3.099 -1.720 1.871
C 0.171 1.973 0.043
C 0.670 0.585 -0.096
C -1.440 -0.359 0.975
O -0.915 2.290 0.469
H 1.620 -1.683 -1.437
O 1.076 2.892 -0.354
H -2.164 0.097 0.291
H 1.175 0.360 -2.787

Rotational constants (GHz): 1.583, 0.655, 0.482

### CS(=O)(=O)CC(=S)OCCN, C5H11NO3S2

22
C5H11NO3S2
H -2.573 -0.235 -1.980
H 3.571 -0.016 1.045
N -2.756 0.142 0.619
H 2.195 1.135 1.041
C -1.786 0.403 -1.592
H 2.406 -1.132 -1.036
H -1.431 1.735 0.038
O -0.725 -0.522 -1.258
H -3.215 0.619 1.382
S 1.492 -1.111 1.141
O 0.198 -0.749 1.644
C 2.599 0.221 1.466
H 0.957 -2.166 -0.838
H -1.980 -0.368 1.025
H -1.425 1.095 -2.349
H 2.657 0.286 2.550
C -2.248 1.113 -0.342
S 1.093 1.377 -1.627
O 2.114 -2.330 1.562
H -3.059 1.781 -0.636
C 1.393 -1.185 -0.650
C 0.522 -0.095 -1.204

Rotational constants (GHz): 1.179, 0.626, 0.496

### O=S(=O)(N[C@H]1CCC[C@H]2CCNC[C@H]21)[C@H]1CC[C@H]2CCNC[C@@H]2C1, C18H33N3O2S

57
C18H33N3O2S
C 2.069 3.194 1.552
H 5.303 3.350 2.750
H 2.818 1.556 0.406
C -3.199 -0.617 -2.851
O 2.404 -2.094 -0.180
H -5.331 -2.968 -3.891
H -3.476 -4.469 -3.104
H 0.997 4.544 2.838
H -1.124 0.935 1.843
H -1.031 -4.570 -1.736
H 0.493 -2.255 -2.188
H -5.100 -1.178 -2.398
H 4.926 2.314 1.377
H 3.517 0.138 2.054
H -2.926 -1.448 -0.897
S 1.488 -1.053 -0.542
N 3.843 1.927 3.170
N -4.488 -1.194 -3.205
C 4.489 2.841 2.237
H 1.282 -0.918 1.641
H -4.200 -3.567 -1.779
C -2.381 -1.434 -1.849
H -1.623 -2.867 -3.225
H -0.697 -0.244 -2.530
H -3.356 0.394 -2.473
C 3.448 3.851 1.760
H 1.505 3.057 3.622
C -1.004 -0.784 -1.633
C -3.599 -3.465 -2.689
H 1.620 3.614 0.645
C -1.534 -3.732 -1.251
H -2.618 -0.525 -3.774
H -0.694 3.338 1.514
C 0.065 -1.822 -1.279
C -0.522 -2.930 -0.418
H 0.488 1.470 0.099
C 0.856 1.055 1.039
H 0.265 -3.578 -0.037
H 3.353 4.644 2.504
C -2.240 -2.882 -2.317
H 0.137 0.845 3.058
H 4.536 1.410 3.693
H -0.961 3.033 3.221
H 2.254 0.591 3.200
H -1.075 -0.049 -0.827
H -3.794 -2.533 -4.620
O 1.887 0.010 -1.414
H -2.283 -4.162 -0.583
C 2.964 0.990 2.470
C -4.341 -2.568 -3.673
N 0.922 -0.402 0.850
C 2.225 1.688 1.313
C -0.269 2.852 2.397
C 1.095 3.466 2.696
H 3.792 4.313 0.834
H -1.014 -2.468 0.441
C -0.159 1.354 2.136

Rotational constants (GHz): 0.493, 0.105, 0.095

### O=S(=O)(N[C@H]1CCC[C@H]2CCNC[C@H]21)[C@@H]1CC[C@H]2CCNC[C@H]2C1, C18H33N3O2S

57
C18H33N3O2S
C -0.233 -5.012 1.926
S -2.137 0.111 -0.760
C 3.066 4.354 -0.076
C -1.596 -1.114 0.414
H 1.530 1.496 0.012
H 4.260 3.491 -1.647
H -0.055 -1.883 -0.860
N 2.026 3.915 0.847
H 0.420 4.274 -0.506
H -1.663 2.173 -0.226
C -0.653 -3.844 1.008
O -3.435 0.560 -0.356
H 0.333 3.398 -4.404
H 0.248 -2.248 2.160
H 3.942 2.425 -0.278
C -0.487 2.511 -2.617
H -2.067 -5.677 2.872
H -0.875 3.463 -2.241
C -1.152 -5.147 3.143
H -2.554 -2.675 -0.693
C -2.342 -3.081 2.749
H 1.296 -2.926 0.930
C 1.846 3.409 -2.858
H -0.708 -3.344 3.943
H -0.227 -5.951 1.368
H -0.669 -5.738 3.920
H 2.648 1.593 -2.104
C -0.025 1.651 -1.445
C 0.667 2.768 -3.579
C 3.495 3.174 -0.935
N -1.544 -3.860 3.701
H -3.561 -1.990 0.577
H 1.789 4.665 1.482
O -1.920 -0.420 -2.074
H -1.685 -0.607 1.377
H 0.285 0.685 -1.848
N -1.116 1.368 -0.501
C -2.546 -2.311 0.337
H -2.133 -2.025 2.925
H 2.681 3.554 -3.547
H -0.589 -4.174 -0.033
H 3.914 4.716 0.505
C 0.265 -2.629 1.134
H 2.728 5.182 -0.717
H 0.072 3.221 0.873
H -1.308 2.000 -3.119
C 0.831 3.479 0.134
H 0.792 -4.847 2.269
C 2.316 2.549 -1.684
C 1.173 2.247 -0.699
H -2.733 -4.308 1.037
H 0.507 -0.656 0.278
H 1.555 4.404 -2.510
H 0.983 1.816 -4.015
H -3.402 -3.225 2.971
C -2.107 -3.442 1.270
C -0.147 -1.522 0.168

Rotational constants (GHz): 0.406, 0.110, 0.098